Conformers, computed (gas phase, atoms numbered as in the SMILES, hydrogens last, from a machine-learned potential, ±0.4 kJ/mol):

**CC(=O)N(C[C@@]12CCCS[C@@H]1CCN2)[C@H]1C[C@@H](Cl)[C@H]1C(=O)O**

| conformer | shape | energy above the lowest (kJ/mol) |
| --- | --- | --- |
| 1 | C1-C2-N4-C5 -7°; C2-N4-C5-C6 -104°; N4-C5-C6-C7 66°; C2-N4-C15-C16 -151°; C17-C19-C20-O21 71° | 0.00 |
| 2 | C1-C2-N4-C5 -12°; C2-N4-C5-C6 -105°; N4-C5-C6-C7 59°; C2-N4-C15-C16 -37°; C17-C19-C20-O21 -124°; C5 on C6 equatorial; N14 on C6 axial; C12 on C11 equatorial; hydrogen bond O22-H···O3 1.71 Å | 2.04 |
| 3 | C1-C2-N4-C5 14°; C2-N4-C5-C6 -109°; N4-C5-C6-C7 22°; C2-N4-C15-C16 179°; C17-C19-C20-O21 88°; C5 on C6 equatorial; N14 on C6 axial; C12 on C11 equatorial | 4.56 |
| 4 | C1-C2-N4-C5 -175°; C2-N4-C5-C6 -88°; N4-C5-C6-C7 -163°; C2-N4-C15-C16 178°; C17-C19-C20-O21 41°; hydrogen bond N14-H···O3 2.00 Å | 10.53 |
| 5 | C1-C2-N4-C5 -8°; C2-N4-C5-C6 -100°; N4-C5-C6-C7 66°; C2-N4-C15-C16 -159°; C17-C19-C20-O21 -109° | 19.35 |

**O=CCC(=O)OO**

| conformer | shape | energy above the lowest (kJ/mol) |
| --- | --- | --- |
| 1 | O1-C2-C3-C4 145°; C2-C3-C4-O5 47°; C3-C4-O6-O7 -179°; C4-O6-O7-H11 -1°; hydrogen bond O7-H···O5 1.85 Å | 0.00 |
| 2 | O1-C2-C3-C4 -138°; C2-C3-C4-O5 4°; C3-C4-O6-O7 -179°; C4-O6-O7-H11 0°; hydrogen bond O7-H···O5 1.86 Å | 2.25 |
| 3 | O1-C2-C3-C4 4°; C2-C3-C4-O5 87°; C3-C4-O6-O7 178°; C4-O6-O7-H11 -1°; hydrogen bond O7-H···O5 1.86 Å | 2.26 |
| 4 | O1-C2-C3-C4 -134°; C2-C3-C4-O5 103°; C3-C4-O6-O7 177°; C4-O6-O7-H11 2°; hydrogen bond O7-H···O5 1.86 Å | 3.45 |
| 5 | O1-C2-C3-C4 -134°; C2-C3-C4-O5 -156°; C3-C4-O6-O7 179°; C4-O6-O7-H11 -1°; hydrogen bond O7-H···O5 1.86 Å | 5.46 |

**C#CCC(C)(C)[C@@H]1CCC[C@@H](OC(F)(F)F)[C@@H]2CO[C@@H](OC)N[C@@H]21**

| conformer | shape | energy above the lowest (kJ/mol) |
| --- | --- | --- |
| 1 | C2-C3-C4-C5 69°; C3-C4-C7-C8 -46°; C10-C11-O12-C13 -133°; C11-O12-C13-F14 64°; O19-C20-O21-C22 -62°; C11 on C17 axial; O21 on C20 axial; C7 on C24 equatorial | 0.00 |
| 2 | C2-C3-C4-C5 176°; C3-C4-C7-C8 177°; C10-C11-O12-C13 -104°; C11-O12-C13-F14 178°; O19-C20-O21-C22 -61°; C11 on C17 axial; O21 on C20 axial; C7 on C24 equatorial | 2.15 |
| 3 | C2-C3-C4-C5 63°; C3-C4-C7-C8 -160°; C10-C11-O12-C13 -100°; C11-O12-C13-F14 -63°; O19-C20-O21-C22 -159°; C11 on C17 axial; O21 on C20 axial; C7 on C24 equatorial | 7.06 |
| 4 | C2-C3-C4-C5 -64°; C3-C4-C7-C8 -74°; C10-C11-O12-C13 -135°; C11-O12-C13-F14 63°; O19-C20-O21-C22 -167°; C11 on C17 axial; O21 on C20 axial; C7 on C24 equatorial | 14.97 |
| 5 | C2-C3-C4-C5 179°; C3-C4-C7-C8 -69°; C10-C11-O12-C13 -107°; C11-O12-C13-F14 -62°; O19-C20-O21-C22 -62° | 19.08 |